Calculated geometry (isolated molecules, Å, at the energy minimum):

CSc1cc(OP(C)C)cc(C(=O)NO)c1, C10H14NO3PS:

Rotational constants (GHz): 0.425, 0.285, 0.177

30
CSc1cc(OP(C)C)cc(C(=O)NO)c1
C -3.497 0.551 -3.398
S -1.739 0.256 -3.617
C -1.153 0.190 -1.964
C 0.214 -0.043 -1.801
C 0.766 -0.117 -0.529
O 2.103 -0.382 -0.464
P 2.979 -0.089 0.931
C 3.008 -1.777 1.634
C 4.606 -0.093 0.119
C -0.035 0.037 0.600
C -1.395 0.285 0.426
C -2.299 0.494 1.586
O -3.517 0.382 1.536
N -1.693 0.799 2.772
O -2.580 1.161 3.787
C -1.963 0.357 -0.842
H -3.679 1.501 -2.901
H -3.911 0.591 -4.402
H -3.968 -0.260 -2.849
H 0.861 -0.174 -2.657
H 2.033 -2.027 2.049
H 3.276 -2.512 0.876
H 3.739 -1.806 2.443
H 5.377 -0.090 0.890
H 4.718 0.806 -0.482
H 4.729 -0.973 -0.513
H 0.385 -0.065 1.590
H -0.902 1.424 2.755
H -3.439 1.040 3.338
H -3.024 0.537 -0.915

N#CCC(=O)C[C@@H](O)Br, C5H6BrNO2:

Rotational constants (GHz): 1.809, 0.653, 0.574

15
N#CCC(=O)C[C@@H](O)Br
N -2.564 -2.012 1.186
C -1.975 -1.640 0.264
C -1.191 -1.152 -0.866
C 0.172 -0.631 -0.436
O 1.159 -0.913 -1.077
C 0.243 0.278 0.771
C 1.068 1.517 0.467
O 2.361 1.268 0.121
Br 0.093 2.507 -0.987
H -1.055 -1.933 -1.610
H -1.720 -0.313 -1.326
H 0.740 -0.273 1.575
H -0.749 0.561 1.113
H 1.052 2.227 1.285
H 2.365 0.507 -0.479

C#C[C@H]1C=C[C@H](C2CCC2)C=C1, C12H14:

Rotational constants (GHz): 3.095, 0.451, 0.413

26
C#C[C@H]1C=C[C@H](C2CCC2)C=C1
C -2.177 0.387 4.543
C -1.696 0.720 3.489
C -1.110 1.118 2.201
C 0.338 0.710 2.124
C 0.842 -0.022 1.133
C 0.049 -0.523 -0.035
C 0.639 -0.015 -1.346
C 2.052 -0.487 -1.758
C 1.557 -0.534 -3.220
C 0.113 -0.601 -2.676
C -1.400 -0.162 0.072
C -1.921 0.570 1.056
H -2.600 0.093 5.471
H -1.160 2.213 2.163
H 0.972 1.041 2.936
H 1.897 -0.271 1.147
H 0.132 -1.618 -0.066
H 0.586 1.076 -1.370
H 2.900 0.152 -1.520
H 2.243 -1.492 -1.376
H 1.903 -1.349 -3.850
H 1.742 0.411 -3.726
H -0.666 -0.058 -3.207
H -0.204 -1.636 -2.535
H -2.050 -0.517 -0.719
H -2.979 0.795 1.067

CC(=O)Nc1nnc(NOC(=O)O[C@@H](Cl)P(C)C)c(CO)c1C, C12H18ClN4O5P:

Rotational constants (GHz): 0.342, 0.104, 0.094

41
CC(=O)Nc1nnc(NOC(=O)O[C@@H](Cl)P(C)C)c(CO)c1C
C 3.132 1.718 4.651
C 2.732 1.198 3.295
O 2.607 0.019 3.043
N 2.516 2.187 2.352
C 1.866 1.935 1.132
N 0.823 2.725 0.926
N 0.101 2.579 -0.182
C 0.442 1.635 -1.037
N -0.368 1.568 -2.210
O -1.055 0.291 -2.205
C -2.318 0.393 -1.746
O -2.888 1.406 -1.470
O -2.793 -0.856 -1.675
C -4.155 -0.963 -1.284
Cl -5.192 -0.794 -2.724
P -4.503 -2.588 -0.459
C -3.758 -3.712 -1.698
C -3.149 -2.530 0.779
C 1.576 0.815 -0.925
C 1.927 -0.122 -2.055
O 2.158 0.576 -3.264
C 2.353 0.986 0.207
C 3.673 0.303 0.399
H 3.651 0.932 5.188
H 2.232 1.982 5.207
H 3.763 2.601 4.577
H 2.321 3.108 2.715
H -1.108 2.266 -2.102
H -4.406 -0.133 -0.629
H -2.739 -3.426 -1.954
H -4.372 -3.721 -2.596
H -3.756 -4.718 -1.279
H -2.173 -2.380 0.319
H -3.145 -3.473 1.324
H -3.339 -1.733 1.497
H 2.843 -0.659 -1.830
H 1.130 -0.859 -2.170
H 1.341 1.039 -3.480
H 4.282 0.857 1.108
H 3.540 -0.700 0.798
H 4.209 0.247 -0.546